# Tautomeric equilibria, computed (isolated molecules, 298.15 K, from a machine-learned potential, ±0.6 kcal/mol)

tautomer A: tautomer B, ΔH (A to B) (kcal/mol), ΔG (A to B) (kcal/mol)
- C=CCC(N)C(=O)NCS(C)(=O)=O: C=CCC(N)=C(O)NCS(C)(=O)=O, 21.5, 21.5
- C=CCC(N)C(=O)NCS(C)(=O)=O: C=CC=C(N)C(O)NCS(C)(=O)=O, 21.2, 21.5
- C=CCC(N)C(=O)NCS(C)(=O)=O: C=CCC(N)C(O)=NCS(C)(=O)=O, 12.4, 12.3
- C=CCC(N)C(=O)NCS(C)(=O)=O: C=CCC(=N)C(O)NCS(C)(=O)=O, 23.5, 23.7